# Heats of reaction, calculated (isolated molecules, 298.15 K, ±1.7 to 5 kJ/mol)

{"reaction": "CS(=O)C1CCC1c1cccs1 + nitric acid, O[N+](=O)[O-] = CS(=O)C1CCC1c1cc([N+](=O)[O-])cs1 + water, O", "type": "nitration of the aromatic ring with nitric acid", "delta_h_kj_per_mol": -119.0}
{"reaction": "NCc1cc2ccc(C3CC3)cc2o1 + methane, C = methylamine, CN + Cc1cc2ccc(C3CC3)cc2o1", "type": "exchange of groups with methane", "delta_h_kj_per_mol": 15.5}
{"reaction": "CC#CCC(=NCCC#N)OC + methane, C = CC#CCC + COC=NCCC#N", "type": "exchange of groups with methane", "delta_h_kj_per_mol": 25.9}
{"reaction": "CN(CC(Oc1ncno1)C(F)F)CN(C)c1ncns1 + nitric acid, O[N+](=O)[O-] = CN(CC(Oc1nc([N+](=O)[O-])no1)C(F)F)CN(C)c1ncns1 + water, O", "type": "nitration of the aromatic ring with nitric acid", "delta_h_kj_per_mol": -70.4}
{"reaction": "FC(F)C1=NNCC1 + methane, C = CC1=NNCC1 + FCF", "type": "exchange of groups with methane", "delta_h_kj_per_mol": 21.3}
{"reaction": "Cc1ccc(CC(=O)C[SiH3])cc1 + chlorine, ClCl = Cc1ccc(CC(=O)C[SiH3])cc1Cl + hydrogen chloride, Cl", "type": "chlorination of the aromatic ring", "delta_h_kj_per_mol": -126.5}
{"reaction": "O=C(O)c1nccc(C(F)(F)F)n1 + methylamine, CN = CNC(=O)c1nccc(C(F)(F)F)n1 + water, O", "type": "condensation of the acid with methylamine", "delta_h_kj_per_mol": -45.1}
{"reaction": "[SiH3]C(Cl)Cl + water, O = OC([SiH3])Cl + hydrogen chloride, Cl", "type": "exchange of chlorine for hydroxyl", "delta_h_kj_per_mol": 8.2}
{"reaction": "CC(=O)Oc1ccnc(OC(C)=O)n1 + water, O = acetic acid, CC(=O)O + CC(=O)Oc1ccnc(O)n1", "type": "hydrolysis of the C(=O)-O bond", "delta_h_kj_per_mol": -33.1}
{"reaction": "CSCNCCO + hydrogen peroxide, OO = CS(=O)CNCCO + water, O", "type": "oxidation of the sulfur atom with hydrogen peroxide", "delta_h_kj_per_mol": -218.8}
{"reaction": "Fc1ccc2c(C(F)(F)F)c[nH]c2c1 + methane, C = Cc1c[nH]c2cc(F)ccc12 + fluoroform, FC(F)F", "type": "exchange of groups with methane", "delta_h_kj_per_mol": 26.1}
{"reaction": "Nc1ccc(C(=O)O)[nH]1 + nitric acid, O[N+](=O)[O-] = Nc1cc([N+](=O)[O-])c(C(=O)O)[nH]1 + water, O", "type": "nitration of the aromatic ring with nitric acid", "delta_h_kj_per_mol": -120.5}